# Computed isomers (gas phase, 298.15 K, machine-learned potential, ±0.2 kcal/mol)

## C11H21N

isomer: ΔH relative to the lowest isomer listed (kcal/mol)
CC(C)(C)[C@@]12CCNC[C@@H]1CC2: 0.0
CC(C)(C)[C@@]12CCNC[C@H]1CC2: 20.5

## C13H15NO

O=C(Cc1ccccc1)/N=C/C1CCC1: 0.0
O=C(Cc1ccccc1)/N=C\C1CCC1: 0.0

## C6H13O4P

CP(C)C[C@@H](O)[C@@H](O)C(=O)O: 0.3
CP(C)C[C@@H](O)[C@H](O)C(=O)O: 0.0

## C11H14N6O2S

N#C[C@@H]1C[C@@H](C(=O)Nc2csnn2)CCN(/C=N/O)C1: 0.0
N#C[C@@H]1C[C@@H](C(=O)Nc2csnn2)CCN(/C=N\O)C1: 1.2
N#C[C@@H]1C[C@H](C(=O)Nc2csnn2)CCN(/C=N/O)C1: 0.1
N#C[C@@H]1C[C@H](C(=O)Nc2csnn2)CCN(/C=N\O)C1: 2.4